A distorted molecule: calculated positions (Å), relaxed positions (Å), forces (kcal/mol/Å, ±0.2) and work on the way back, half of force times distance (kcal/mol); atoms in the order of the SMILES, hydrogens last

## CN(C)[C@@H]1O[C@H]1CCl

atom x y z x0 y0 z0 Fx Fy Fz work
C1 -1.217 -0.434 1.361 -1.243 -0.431 1.363 -21.4 21.8 41.0 0.4
N2 0.139 -0.623 0.971 0.150 -0.599 0.985 41.1 25.6 11.5 0.6
C3 1.084 -0.197 2.094 1.050 -0.229 2.068 -40.0 -25.7 -31.0 1.5
C4 0.516 0.022 -0.238 0.534 0.004 -0.222 51.0 -28.8 25.5 0.9
O5 0.212 1.407 -0.495 0.221 1.415 -0.468 0.1 9.0 10.7 0.2
C6 -0.377 0.365 -1.273 -0.373 0.401 -1.286 -26.8 23.0 -51.6 0.7
C7 0.097 0.421 -2.725 0.087 0.414 -2.712 -28.5 -15.8 21.5 0.3
Cl8 -0.375 -1.122 -3.520 -0.373 -1.116 -3.508 3.6 7.0 -0.3 0.0
H9 -1.886 -0.885 0.664 -1.891 -0.888 0.620 -10.8 -4.5 -13.9 0.3
H10 -1.403 -0.940 2.332 -1.404 -0.945 2.308 6.3 4.3 -13.4 0.1
H11 -1.511 0.647 1.542 -1.521 0.622 1.488 7.3 -21.1 -9.3 0.5
H12 0.959 0.837 2.386 0.932 0.819 2.368 -2.1 7.9 -0.1 0.0
H13 2.077 -0.392 1.749 2.081 -0.383 1.751 14.9 -1.2 0.0 0.0
H14 0.806 -0.865 2.895 0.857 -0.865 2.929 7.4 0.9 10.6 0.4
H15 1.585 -0.214 -0.510 1.556 -0.233 -0.497 -28.9 3.6 6.3 0.4
H16 -1.462 0.313 -1.150 -1.442 0.277 -1.153 8.5 -6.8 -0.8 0.2
H17 1.155 0.518 -2.739 1.165 0.513 -2.769 18.5 0.7 -4.5 0.2
H18 -0.384 1.237 -3.250 -0.385 1.221 -3.267 0.0 0.1 -2.1 0.0

Sum of the work: 6.7 kcal/mol. Energy above the relaxed shape: 6.9 kcal/mol